A relaxed molecule, calculated positions (Å). Atoms in the order of the SMILES, hydrogens last

**C#CCC(=S)OC(F)(F)F**

{"atoms": ["C", "C", "C", "C", "S", "O", "C", "F", "F", "F", "H", "H", "H"],
 "positions": [[0.145, -1.279, 2.574], [0.439, -0.329, 1.898], [0.804, 0.808, 1.054], [0.654, 0.474, -0.412], [1.856, 0.4, -1.478], [-0.676, 0.259, -0.646], [-1.135, -0.144, -1.876], [-0.906, 0.757, -2.814], [-0.614, -1.298, -2.247], [-2.44, -0.292, -1.744], [-0.114, -2.115, 3.176], [1.834, 1.101, 1.233], [0.153, 1.655, 1.28]]}

Bonds of each atom but hydrogen, with their lengths:
C1: C2 1.202, H11 1.062
C2: C1 1.202, C3 1.462
C3: C2 1.462, C4 1.511, H12 1.086, H13 1.092
C4: C3 1.511, S5 1.608, O6 1.367
S5: C4 1.608
O6: C4 1.367, C7 1.373
C7: O6 1.373, F8 1.321, F9 1.319, F10 1.320
F8: C7 1.321
F9: C7 1.319
F10: C7 1.320

Angles: C1–C2–C3 179°, C2–C3–C4 111°, C3–C4–S5 125°, C3–C4–O6 107°, S5–C4–O6 127°, C4–O6–C7 122°, O6–C7–F8 112°, O6–C7–F9 112°, O6–C7–F10 106°, F8–C7–F9 109°, F8–C7–F10 109°, F9–C7–F10 109°